**Enthalpies of isomers (computed, isolated molecules, 298.15 K, ±0.9 kJ/mol)**

**C9H17NO2**

| isomer | enthalpy above the lowest of these (kJ/mol) |
| --- | --- |
| COC(=O)[C@H]1CCC[C@@H]1N(C)C | 0 |
| COC(=O)[C@H]1CCC[C@H]1N(C)C | 1 |

**C13H17NO**

| isomer | enthalpy above the lowest of these (kJ/mol) |
| --- | --- |
| COC/C(=C\c1ccc(N)cc1)C1CC1 | 0 |
| COC/C(=C/c1ccc(N)cc1)C1CC1 | 0 |

**C8H14O**

| isomer | enthalpy above the lowest of these (kJ/mol) |
| --- | --- |
| CO/C=C/CC1CCC1 | 0 |
| CO/C=C\CC1CCC1 | 6 |

**C8H14OSi**

| isomer | enthalpy above the lowest of these (kJ/mol) |
| --- | --- |
| O=C(/C=C/C1CCC1)C[SiH3] | 0 |
| O=C(/C=C\C1CCC1)C[SiH3] | 9 |